Computed geometry and vibrations of Cc1ccc([C@@H]2C[C@@H]2c2ccc(Cl)cc2)cc1, C16H15Cl (gas phase, Å, at the energy minimum)

32
C16H15Cl
C -0.4368 2.9779 3.0781
C -0.5451 2.3480 1.7183
C 0.5940 2.1260 0.9420
C 0.5052 1.5101 -0.2982
C -0.7283 1.0959 -0.8044
C -0.8070 0.4275 -2.1331
C -1.6918 -0.7625 -2.3419
C -0.1992 -0.9569 -2.3342
C 0.5185 -1.6489 -1.2362
C 1.8248 -2.0871 -1.4620
C 2.5706 -2.6985 -0.4617
C 2.0007 -2.8737 0.7905
Cl 2.9205 -3.6240 2.0531
C 0.7026 -2.4548 1.0451
C -0.0301 -1.8484 0.0326
C -1.8665 1.3268 -0.0380
C -1.7757 1.9452 1.2062
H -0.1220 2.2438 3.8207
H 0.2973 3.7822 3.0801
H -1.3931 3.3867 3.3981
H 1.5613 2.4329 1.3192
H 1.4024 1.3278 -0.8756
H -0.6924 1.0888 -2.9829
H -2.2043 -0.8685 -3.2859
H -2.2406 -1.1277 -1.4858
H 0.2547 -1.1072 -3.3044
H 2.2696 -1.9453 -2.4384
H 3.5802 -3.0337 -0.6472
H 0.2734 -2.5989 2.0255
H -1.0353 -1.5173 0.2510
H -2.8329 1.0187 -0.4158
H -2.6745 2.1152 1.7850

Harmonic vibrations (cm^-1): 11, 21, 40, 46, 82, 112, 154, 190, 241, 274, 326, 333, 351, 393, 413, 416, 428, 467, 510, 527, 584, 637, 649, 657, 691, 726, 744, 778, 815, 830, 835, 840, 848, 854, 924, 948, 961, 964, 976, 985, 1008, 1033, 1039, 1051, 1065, 1070, 1091, 1121, 1127, 1130, 1133, 1187, 1200, 1203, 1224, 1243, 1256, 1311, 1313, 1333, 1337, 1396, 1408, 1417, 1436, 1447, 1496, 1500, 1501, 1537, 1558, 1618, 1618, 1648, 1665, 3039, 3105, 3127, 3144, 3145, 3165, 3167, 3167, 3178, 3183, 3185, 3195, 3211, 3213, 3234
Zero-point energy: 164.1 kcal/mol
Entropy at 298.15 K (vibrations below 60 cm^-1 counted as 60): 518.6 J/(mol K)
Rotational constants (GHz): 0.577, 0.290, 0.217